# Molecules in contact (calculated, isolated molecules, best geometry found, against the relaxed molecules far apart, machine-learned potential, ±0.004 eV)

pair: interaction energy (eV)
- O=CC=S with ethylene, C=C: -0.093
- CO[SiH2][SiH3] with fluoroform, FC(F)F: -0.168
- CC(=O)OCO with fluoroform, FC(F)F: -0.194
- hydrogen cyanide, C#N with indole, c1ccc2[nH]ccc2c1: -0.247
- CN(C)N=O with tetrahydrofuran, C1CCOC1: -0.268
- CC(C)[C@@H](C)O with dimethyl ether, COC: -0.271
- O[C@@H]1CCN=N1 with dimethyl sulfide, CSC: -0.315
- Clc1ccc[nH]1 with dimethyl ether, COC: -0.344